Conformers, calculated (isolated molecules, atoms numbered as in the SMILES, hydrogens last, machine-learned potential, ±0.4 kJ/mol)

**CP(C)[C@@H]1C(=O)NC(=O)[C@@H]1C1CCC1**

conformer,shape,ΔE (kJ/mol)
1,C1-P2-C4-C5 36°; C8-C10-C11-C12 67°,0.00
2,C1-P2-C4-C5 -69°; C8-C10-C11-C12 61°,4.97
3,C1-P2-C4-C5 -161°; C8-C10-C11-C12 159°,9.31
4,C1-P2-C4-C5 -162°; C8-C10-C11-C12 63°,9.34
5,C1-P2-C4-C5 37°; C8-C10-C11-C12 -61°,10.95

**CP(C)COO**

conformer,shape,ΔE (kJ/mol)
1,C1-P2-C4-O5 -51°; P2-C4-O5-O6 176°; C4-O5-O6-H15 115°,0.00
2,C1-P2-C4-O5 174°; P2-C4-O5-O6 -73°; C4-O5-O6-H15 82°,5.23
3,C1-P2-C4-O5 -50°; P2-C4-O5-O6 -83°; C4-O5-O6-H15 -117°,5.82
4,C1-P2-C4-O5 76°; P2-C4-O5-O6 -176°; C4-O5-O6-H15 -119°,6.22
5,C1-P2-C4-O5 76°; P2-C4-O5-O6 177°; C4-O5-O6-H15 117°,7.28

15
CP(C)COO conformer 1, 0.00 kJ/mol
C 0.5333 1.8110 -0.2440
P -0.6537 0.5815 -0.9131
C 0.5138 -0.6295 -1.6496
C -1.1014 -0.3062 0.6390
O 0.0667 -0.7121 1.3252
O -0.3786 -1.3196 2.5763
H 1.3239 1.3470 0.3421
H 0.9726 2.3585 -1.0771
H -0.0023 2.5255 0.3800
H -0.0322 -1.5261 -1.9412
H 1.3158 -0.9030 -0.9667
H 0.9422 -0.1935 -2.5513
H -1.7180 -1.1724 0.3837
H -1.6899 0.3669 1.2668
H -0.0921 -2.2281 2.4300

15
CP(C)COO conformer 2, 5.23 kJ/mol
C 0.5940 -1.0377 1.4751
P 0.6686 -0.2772 -0.1932
C -0.5646 -1.3090 -1.0759
C -0.3974 1.1987 0.1554
O -0.4234 2.0936 -0.9478
O 0.8609 2.7576 -0.9746
H -0.4293 -1.0964 1.8497
H 1.1965 -0.4569 2.1718
H 1.0077 -2.0439 1.4303
H -0.1310 -2.2772 -1.3216
H -1.4653 -1.4618 -0.4793
H -0.8354 -0.8142 -2.0080
H -0.0456 1.7199 1.0482
H -1.4415 0.9074 0.2951
H 1.4058 2.0973 -1.4251

15
CP(C)COO conformer 3, 5.82 kJ/mol
C -1.5566 -0.8680 0.6953
P -0.1672 -1.1322 -0.4732
C -0.4513 0.2814 -1.6060
C 1.2076 -0.4980 0.5890
O 1.0348 0.7777 1.2041
O 1.4055 1.7772 0.2146
H -1.5721 0.1527 1.0758
H -2.4954 -1.0751 0.1834
H -1.4711 -1.5618 1.5310
H 0.4006 0.3983 -2.2736
H -0.6103 1.2137 -1.0679
H -1.3289 0.0567 -2.2116
H 2.1491 -0.5120 0.0383
H 1.2974 -1.1853 1.4339
H 2.1579 2.1747 0.6670

15
CP(C)COO conformer 4, 6.22 kJ/mol
C -1.7087 -0.5585 0.3684
P -0.5561 0.8691 0.3550
C 0.3540 0.5445 1.9187
C 0.7369 0.1594 -0.7660
O 0.2129 0.2328 -2.0762
O 1.1992 -0.4047 -2.9400
H -1.1923 -1.4924 0.5954
H -2.1809 -0.6422 -0.6089
H -2.4885 -0.3916 1.1103
H -0.3102 0.7437 2.7587
H 0.7049 -0.4863 1.9851
H 1.2048 1.2197 1.9994
H 0.9515 -0.8815 -0.5065
H 1.6547 0.7484 -0.6811
H 1.4179 0.3394 -3.5122

**CO[C@@H]1C[C@@H]2NC[C@@]3(C#N)[C@H](C#C[C@@H]4CCCOCC4)C[C@]23CO1**

conformer,shape,ΔE (kJ/mol)
1,C1-O2-C3-C4 -174°,0.00
2,C1-O2-C3-C4 -170°; O2 on C3 equatorial; N6 on C5 equatorial; C21 on C22 axial; C8 on C22 equatorial,4.73
3,C1-O2-C3-C4 -173°,5.51
4,C1-O2-C3-C4 -174°,5.95

**CO[C@@H]1C[C@@H]2NC[C@@]3(C#N)[C@H](C#C[C@H]4CCCOCC4)C[C@@]23CO1**

conformer,shape,ΔE (kJ/mol)
1,C1-O2-C3-C4 -174°; O2 on C3 axial; N6 on C5 axial; C21 on C22 axial; C8 on C22 equatorial; hydrogen bond N6-H···O2 2.29 Å,0.00
2,C1-O2-C3-C4 -173°,9.82
3,C1-O2-C3-C4 -173°,9.89
4,C1-O2-C3-C4 -172°,14.71
5,C1-O2-C3-C4 -83°; O2 on C3 axial; N6 on C5 axial; C21 on C22 axial; C8 on C22 equatorial,16.15